Bonds broken and formed (calculated, gas phase, 298.15 K, bond dissociation enthalpies in kJ/mol, machine-learned potential, ±3 kJ/mol):

COCC(C(=O)NCC(C)=O)S(C)(=O)=O + hydrogen fluoride, F -> COCC(F)S(C)(=O)=O + CC(=O)CNC=O
Broken: C-C in COCC(C(=O)NCC(C)=O)S(C)(=O)=O 379.9, F-H in hydrogen fluoride, F 570.3
Formed: C-F in COCC(F)S(C)(=O)=O 459.8, C-H in CC(=O)CNC=O 397.2
ΔH = 950.2 - 857.0 = 93.2 kJ/mol